Enthalpies of isomers, computed (isolated molecules, 298.15 K):

**C9H16FN (±0.9 kJ/mol)**

| isomer | ΔH relative to the lowest isomer listed (kJ/mol) |
| --- | --- |
| F[C@H]1CC[C@@H]2CCCN[C@H]2C1 | 0 |
| F[C@H]1CC[C@H]2CCCN[C@@H]2C1 | 3 |
| F[C@H]1CC[C@@H]2CCCN[C@@H]2C1 | 5 |
| F[C@H]1CC[C@H]2CCCN[C@H]2C1 | 35 |

**C6H9N3O (±1.9 kJ/mol)**

| isomer | ΔH relative to the lowest isomer listed (kJ/mol) |
| --- | --- |
| CCc1c[nH]c(C(N)=O)n1 | 0 |
| CCc1nc(C(N)=O)c[nH]1 | 4 |
| CC(=O)Nc1nc(C)c[nH]1 | 12 |
| CC(=O)c1c[nH]c(CN)n1 | 78 |
| CC(=O)c1nc(CN)c[nH]1 | 81 |
| CN(C)c1cnc(O)cn1 | 136 |
| NCc1ncc(CO)cn1 | 141 |
| CN(C)c1nc(C=O)c[nH]1 | 145 |
| CN(C)c1c[nH]c(C=O)n1 | 146 |
| NCc1cnc(CO)cn1 | 148 |
| COc1cnc(CN)cn1 | 159 |
| COc1cnc(CN)nc1 | 173 |

**C7H10 (±1.4 kJ/mol)**

| isomer | ΔH relative to the lowest isomer listed (kJ/mol) |
| --- | --- |
| CC1C=CCC=C1 | 0 |
| CCC1C=CC=C1 | 9 |
| CC[C@@H]1[C@H]2C=C[C@H]21 | 195 |

**C12H14O (±1 kJ/mol)**

| isomer | ΔH relative to the lowest isomer listed (kJ/mol) |
| --- | --- |
| Oc1cccc(/C=C/CC2CC2)c1 | 0 |
| Oc1cccc(/C=C\CC2CC2)c1 | 9 |